Geometry and vibrations, computed (isolated molecules, Å, at the energy minimum)

**CS/C=C/[C@H]1C[C@H]1C, C7H12S**

20
C7H12S
C 0.262 1.321 -0.688
C 0.314 -1.603 2.382
C -1.008 -0.514 0.379
H 0.911 2.040 -3.464
H -1.898 0.089 0.258
H -1.843 -1.255 2.262
S 1.757 2.074 -1.203
C -1.209 -2.012 0.306
C 0.215 0.089 -0.172
H 2.044 3.372 -3.156
C -0.969 -1.365 1.633
H 1.126 -0.500 -0.153
C 1.205 2.809 -2.754
H -2.195 -2.378 0.066
H 0.570 -0.749 3.009
H 0.375 3.491 -2.578
H -0.630 1.937 -0.739
H -0.394 -2.587 -0.113
H 0.222 -2.480 3.023
H 1.146 -1.780 1.702

Frequencies (harmonic, cm-1): 37, 76, 113, 134, 174, 188, 239, 321, 332, 358, 447, 517, 734, 763, 809, 823, 858, 882, 919, 967, 975, 981, 1001, 1036, 1061, 1108, 1147, 1176, 1203, 1238, 1258, 1317, 1356, 1388, 1410, 1436, 1476, 1491, 1497, 1501, 1513, 1666, 3040, 3046, 3109, 3119, 3134, 3137, 3139, 3149, 3154, 3160, 3168, 3230
Zero-point energy: 107.9 kcal/mol
Entropy at 298.15 K (vibrations below 60 cm^-1 counted as 60): 412.1 J/(mol K)
Rotational constants (GHz): 4.633, 0.655, 0.604

**CS/C=C/[C@H]1C[C@@H]1C, C7H12S**

20
C7H12S
H 2.435 -0.979 -1.175
C -4.028 0.136 -1.099
H 1.943 1.325 -0.377
H -1.838 -1.046 0.294
C 0.837 -0.452 0.280
H -4.325 -0.515 -0.279
S -2.604 -0.551 -1.965
H 3.491 1.330 1.672
C 2.463 0.971 1.730
C -0.179 -0.288 -0.770
H 0.157 0.130 -1.714
C -1.465 -0.630 -0.636
H -4.842 0.189 -1.818
C 2.247 -0.834 -0.122
H 0.481 -0.859 1.218
H 2.443 0.130 2.423
H 1.848 1.767 2.149
C 1.963 0.547 0.377
H -3.811 1.132 -0.724
H 2.784 -1.502 0.536

Frequencies (harmonic, cm-1): 42, 78, 116, 126, 174, 220, 230, 268, 338, 374, 452, 459, 734, 778, 813, 824, 871, 894, 909, 966, 976, 990, 999, 1053, 1073, 1105, 1135, 1182, 1204, 1226, 1259, 1313, 1347, 1356, 1414, 1443, 1476, 1491, 1498, 1501, 1513, 1671, 3033, 3046, 3106, 3108, 3134, 3138, 3139, 3141, 3149, 3153, 3159, 3230
Zero-point energy: 107.8 kcal/mol
Entropy at 298.15 K (vibrations below 60 cm^-1 counted as 60): 412.7 J/(mol K)
Rotational constants (GHz): 5.179, 0.593, 0.557